**Effects of one substituent, computed (gas phase, 298.15 K, machine-learned potential, ±0.6 kcal/mol)**

Bond dissociation enthalpy

substituent,molecule,product,bond dissociation enthalpy (kcal/mol)
carbamoyl,NC(=O)COC(=O)c1cccc(F)c1,NC(=O)COC(=O)c1[c]ccc(F)c1 + [H],113.9
aminomethyl,NCCOC(=O)c1cccc(F)c1,NCCOC(=O)c1[c]ccc(F)c1 + [H],114.4
hydroxymethyl,O=C(OCCO)c1cccc(F)c1,O=C(OCCO)c1[c]ccc(F)c1 + [H],114.6
tert-butyl,CC(C)(C)COC(=O)c1cccc(F)c1,CC(C)(C)COC(=O)c1[c]ccc(F)c1 + [H],114.6
isopropyl,CC(C)COC(=O)c1cccc(F)c1,CC(C)COC(=O)c1[c]ccc(F)c1 + [H],114.6
phenyl,O=C(OCc1ccccc1)c1cccc(F)c1,O=C(OCc1ccccc1)c1[c]ccc(F)c1 + [H],114.6
vinyl,C=CCOC(=O)c1cccc(F)c1,C=CCOC(=O)c1[c]ccc(F)c1 + [H],114.7
amino,NCOC(=O)c1cccc(F)c1,NCOC(=O)c1[c]ccc(F)c1 + [H],114.7
ethyl,CCCOC(=O)c1cccc(F)c1,CCCOC(=O)c1[c]ccc(F)c1 + [H],114.7
H,COC(=O)c1cccc(F)c1,COC(=O)c1[c]ccc(F)c1 + [H],114.7
methyl,CCOC(=O)c1cccc(F)c1,CCOC(=O)c1[c]ccc(F)c1 + [H],114.7
cyclopropyl,O=C(OCC1CC1)c1cccc(F)c1,O=C(OCC1CC1)c1[c]ccc(F)c1 + [H],114.7
dimethylamino,CN(C)COC(=O)c1cccc(F)c1,CN(C)COC(=O)c1[c]ccc(F)c1 + [H],114.8
methoxycarbonyl,COC(=O)COC(=O)c1cccc(F)c1,COC(=O)COC(=O)c1[c]ccc(F)c1 + [H],114.8
carboxy,O=C(O)COC(=O)c1cccc(F)c1,O=C(O)COC(=O)c1[c]ccc(F)c1 + [H],114.8
acetyl,CC(=O)COC(=O)c1cccc(F)c1,CC(=O)COC(=O)c1[c]ccc(F)c1 + [H],114.8
mercapto,O=C(OCS)c1cccc(F)c1,O=C(OCS)c1[c]ccc(F)c1 + [H],114.8
chloro,O=C(OCCl)c1cccc(F)c1,O=C(OCCl)c1[c]ccc(F)c1 + [H],114.8
bromo,O=C(OCBr)c1cccc(F)c1,O=C(OCBr)c1[c]ccc(F)c1 + [H],114.8
benzyl,O=C(OCCc1ccccc1)c1cccc(F)c1,O=C(OCCc1ccccc1)c1[c]ccc(F)c1 + [H],114.8
fluoro,O=C(OCF)c1cccc(F)c1,O=C(OCF)c1[c]ccc(F)c1 + [H],114.8
nitro,O=C(OC[N+](=O)[O-])c1cccc(F)c1,O=C(OC[N+](=O)[O-])c1[c]ccc(F)c1 + [H],114.8
methoxy,COCOC(=O)c1cccc(F)c1,COCOC(=O)c1[c]ccc(F)c1 + [H],114.9
methylthio,CSCOC(=O)c1cccc(F)c1,CSCOC(=O)c1[c]ccc(F)c1 + [H],114.9
ethynyl,C#CCOC(=O)c1cccc(F)c1,C#CCOC(=O)c1[c]ccc(F)c1 + [H],114.9
trifluoromethyl,O=C(OCC(F)(F)F)c1cccc(F)c1,O=C(OCC(F)(F)F)c1[c]ccc(F)c1 + [H],115.0
acetamido,CC(=O)NCOC(=O)c1cccc(F)c1,CC(=O)NCOC(=O)c1[c]ccc(F)c1 + [H],115.0
cyano,N#CCOC(=O)c1cccc(F)c1,N#CCOC(=O)c1[c]ccc(F)c1 + [H],115.0
acetoxy,CC(=O)OCOC(=O)c1cccc(F)c1,CC(=O)OCOC(=O)c1[c]ccc(F)c1 + [H],115.0
methylsulfonyl,CS(=O)(=O)COC(=O)c1cccc(F)c1,CS(=O)(=O)COC(=O)c1[c]ccc(F)c1 + [H],115.2
formyl,O=CCOC(=O)c1cccc(F)c1,O=CCOC(=O)c1[c]ccc(F)c1 + [H],115.4
hydroxy,O=C(OCO)c1cccc(F)c1,O=C(OCO)c1[c]ccc(F)c1 + [H],115.8

Deprotonation enthalpy

substituent,molecule,product,deprotonation enthalpy (kcal/mol)
acetamido,CC(=O)NCCCC[N+](=O)[O-],CC(=O)NCCC[CH-][N+](=O)[O-],340.6
methylsulfonyl,CS(=O)(=O)CCCC[N+](=O)[O-],CS(=O)(=O)CCC[CH-][N+](=O)[O-],342.5
carbamoyl,NC(=O)CCCC[N+](=O)[O-],NC(=O)CCC[CH-][N+](=O)[O-],343.4
cyano,N#CCCCC[N+](=O)[O-],N#CCCC[CH-][N+](=O)[O-],345.7
acetyl,CC(=O)CCCC[N+](=O)[O-],CC(=O)CCC[CH-][N+](=O)[O-],348.5
trifluoromethyl,O=[N+]([O-])CCCCC(F)(F)F,O=[N+]([O-])[CH-]CCCC(F)(F)F,349.1
formyl,O=CCCCC[N+](=O)[O-],O=CCCC[CH-][N+](=O)[O-],349.1
bromo,O=[N+]([O-])CCCCBr,O=[N+]([O-])[CH-]CCCBr,350.2
fluoro,O=[N+]([O-])CCCCF,O=[N+]([O-])[CH-]CCCF,350.4
chloro,O=[N+]([O-])CCCCCl,O=[N+]([O-])[CH-]CCCCl,350.7
aminomethyl,NCCCCC[N+](=O)[O-],NCCCC[CH-][N+](=O)[O-],350.8
amino,NCCCC[N+](=O)[O-],NCCC[CH-][N+](=O)[O-],351.0
mercapto,O=[N+]([O-])CCCCS,O=[N+]([O-])[CH-]CCCS,351.2
methoxycarbonyl,COC(=O)CCCC[N+](=O)[O-],COC(=O)CCC[CH-][N+](=O)[O-],351.4
dimethoxyphosphoryl,COP(=O)(CCCC[N+](=O)[O-])OC,COP(=O)(CCC[CH-][N+](=O)[O-])OC,351.6
acetoxy,CC(=O)OCCCC[N+](=O)[O-],CC(=O)OCCC[CH-][N+](=O)[O-],352.0
ethynyl,C#CCCCC[N+](=O)[O-],C#CCCC[CH-][N+](=O)[O-],352.2
methylthio,CSCCCC[N+](=O)[O-],CSCCC[CH-][N+](=O)[O-],352.3
methylperoxy,COOCCCC[N+](=O)[O-],COOCCC[CH-][N+](=O)[O-],352.8
carboxy,O=C(O)CCCC[N+](=O)[O-],O=C(O)CCC[CH-][N+](=O)[O-],352.9
phenyl,O=[N+]([O-])CCCCc1ccccc1,O=[N+]([O-])[CH-]CCCc1ccccc1,353.0
hydroxymethyl,O=[N+]([O-])CCCCCO,O=[N+]([O-])[CH-]CCCCO,353.7
methoxy,COCCCC[N+](=O)[O-],COCCC[CH-][N+](=O)[O-],353.8
hydroxy,O=[N+]([O-])CCCCO,O=[N+]([O-])[CH-]CCCO,353.8
vinyl,C=CCCCC[N+](=O)[O-],C=CCCC[CH-][N+](=O)[O-],354.3
benzyl,O=[N+]([O-])CCCCCc1ccccc1,O=[N+]([O-])[CH-]CCCCc1ccccc1,354.3
dimethylamino,CN(C)CCCC[N+](=O)[O-],CN(C)CCC[CH-][N+](=O)[O-],354.8
tert-butyl,CC(C)(C)CCCC[N+](=O)[O-],CC(C)(C)CCC[CH-][N+](=O)[O-],355.0
cyclopropyl,O=[N+]([O-])CCCCC1CC1,O=[N+]([O-])[CH-]CCCC1CC1,355.1
isopropyl,CC(C)CCCC[N+](=O)[O-],CC(C)CCC[CH-][N+](=O)[O-],355.4
ethyl,CCCCCC[N+](=O)[O-],CCCCC[CH-][N+](=O)[O-],355.4
methyl,CCCCC[N+](=O)[O-],CCCC[CH-][N+](=O)[O-],355.8
H,CCCC[N+](=O)[O-],CCC[CH-][N+](=O)[O-],356.0

Hydrogenation of the C=O bond with [H][H]

substituent,molecule,product,reaction enthalpy (kcal/mol)
methoxycarbonyl,COC(=O)C(=O)C(=O)OC,COC(=O)C(O)C(=O)OC,-27.8
dihydroxyboryl,COC(=O)C(=O)B(O)O,COC(=O)C(O)B(O)O,-26.1
H,COC(=O)C=O,COC(=O)CO,-26.0
oxiranyl,COC(=O)C(=O)C1CO1,COC(=O)C(O)C1CO1,-23.8
dimethylphosphino,COC(=O)C(=O)P(C)C,COC(=O)C(O)P(C)C,-23.0
carboxymethyl,COC(=O)C(=O)CC(=O)O,COC(=O)C(O)CC(=O)O,-22.7
methyl,COC(=O)C(C)=O,COC(=O)C(C)O,-21.3
4-chlorophenyl,COC(=O)C(=O)c1ccc(Cl)cc1,COC(=O)C(O)c1ccc(Cl)cc1,-20.6
4-methylphenyl,COC(=O)C(=O)c1ccc(C)cc1,COC(=O)C(O)c1ccc(C)cc1,-19.7
cyclopropyl,COC(=O)C(=O)C1CC1,COC(=O)C(O)C1CC1,-19.1